## Conformers (calculated, isolated molecules, atoms numbered as in the SMILES, hydrogens last, machine-learned potential, ±0.4 kJ/mol)

### Cc1ccc(C[C@H](C=O)[C@H]2CO2)cc1

conformer,shape,relative energy (kJ/mol)
1,C4-C5-C6-C7 -90°; C5-C6-C7-C8 67°; C6-C7-C8-O9 -129°; C6-C7-C10-C11 -134°,0.00
2,C4-C5-C6-C7 90°; C5-C6-C7-C8 67°; C6-C7-C8-O9 -128°; C6-C7-C10-C11 -133°,0.06
3,C4-C5-C6-C7 -81°; C5-C6-C7-C8 -71°; C6-C7-C8-O9 -30°; C6-C7-C10-C11 83°,1.95
4,C4-C5-C6-C7 -84°; C5-C6-C7-C8 76°; C6-C7-C8-O9 19°; C6-C7-C10-C11 96°,2.50
5,C4-C5-C6-C7 -102°; C5-C6-C7-C8 -176°; C6-C7-C8-O9 -13°; C6-C7-C10-C11 85°,2.94

### Cc1ccc(C[C@H](C=O)[C@@H]2CO2)cc1

conformer,shape,relative energy (kJ/mol)
1,C4-C5-C6-C7 76°; C5-C6-C7-C8 -173°; C6-C7-C8-O9 2°; C6-C7-C10-C11 -94°,0.00
2,C4-C5-C6-C7 -97°; C5-C6-C7-C8 -171°; C6-C7-C8-O9 2°; C6-C7-C10-C11 -94°,0.03
3,C4-C5-C6-C7 -87°; C5-C6-C7-C8 78°; C6-C7-C8-O9 15°; C6-C7-C10-C11 -90°,3.55
4,C4-C5-C6-C7 -99°; C5-C6-C7-C8 -171°; C6-C7-C8-O9 -105°; C6-C7-C10-C11 -88°,4.18
5,C4-C5-C6-C7 -81°; C5-C6-C7-C8 -73°; C6-C7-C8-O9 -17°; C6-C7-C10-C11 -96°,4.28

### Cc1ccc(C[C@H](C=O)CF)cc1

conformer,shape,relative energy (kJ/mol)
1,C4-C5-C6-C7 80°; C5-C6-C7-C8 -173°; C6-C7-C8-O9 10°; C6-C7-C10-F11 62°,0.00
2,C4-C5-C6-C7 -89°; C5-C6-C7-C8 66°; C6-C7-C8-O9 -129°; C6-C7-C10-F11 -57°,0.42
3,C4-C5-C6-C7 -75°; C5-C6-C7-C8 -64°; C6-C7-C8-O9 -119°; C6-C7-C10-F11 -63°,2.44
4,C4-C5-C6-C7 -109°; C5-C6-C7-C8 -174°; C6-C7-C8-O9 0°; C6-C7-C10-F11 -175°,3.90
5,C4-C5-C6-C7 -82°; C5-C6-C7-C8 78°; C6-C7-C8-O9 20°; C6-C7-C10-F11 -168°,4.61

### Cc1ccc(C[C@H](Cl)C=O)cc1

conformer,shape,relative energy (kJ/mol)
1,C4-C5-C6-C7 85°; C5-C6-C7-Cl8 -164°; C6-C7-C9-O10 7°,0.00
2,C4-C5-C6-C7 -82°; C5-C6-C7-Cl8 -68°; C6-C7-C9-O10 -13°,0.17
3,C4-C5-C6-C7 -90°; C5-C6-C7-Cl8 67°; C6-C7-C9-O10 -87°,0.72
4,C4-C5-C6-C7 -101°; C5-C6-C7-Cl8 -178°; C6-C7-C9-O10 -119°,0.77
5,C4-C5-C6-C7 81°; C5-C6-C7-Cl8 -178°; C6-C7-C9-O10 -120°,0.84

### N#C[C@H](C=O)C[C@H]1CO1

conformer,shape,relative energy (kJ/mol)
1,C2-C3-C4-O5 -135°; C2-C3-C6-C7 -64°; C3-C6-C7-C8 -136°,0.00
2,C2-C3-C4-O5 149°; C2-C3-C6-C7 -61°; C3-C6-C7-C8 -139°,4.00
3,C2-C3-C4-O5 -139°; C2-C3-C6-C7 -63°; C3-C6-C7-C8 93°,4.87
4,C2-C3-C4-O5 -151°; C2-C3-C6-C7 55°; C3-C6-C7-C8 97°,4.96
5,C2-C3-C4-O5 -6°; C2-C3-C6-C7 -65°; C3-C6-C7-C8 -139°,5.65

### N#C[C@H](C=O)C[C@@H]1CO1

conformer,shape,relative energy (kJ/mol)
1,C2-C3-C4-O5 -127°; C2-C3-C6-C7 -166°; C3-C6-C7-C8 133°,0.00
2,C2-C3-C4-O5 153°; C2-C3-C6-C7 56°; C3-C6-C7-C8 133°,1.73
3,C2-C3-C4-O5 -141°; C2-C3-C6-C7 58°; C3-C6-C7-C8 -89°,3.44
4,C2-C3-C4-O5 148°; C2-C3-C6-C7 -169°; C3-C6-C7-C8 142°,5.78
5,C2-C3-C4-O5 -138°; C2-C3-C6-C7 -60°; C3-C6-C7-C8 -91°,5.83